**Reaction thermochemistry (calculated, isolated molecules, 298.15 K, ±0.7 kcal/mol)**

reaction	type	ΔH (kcal/mol)	Gibbs energy of reaction (kcal/mol)	log10 K
C#CCN=C(Cc1cc(Cl)co1)OC + hydrogen chloride (Cl) → C#CCN=C(Cc1ccco1)OC + chlorine (ClCl)	reverse of the chlorination of the aromatic ring	26.0	25.4	-18.6
C#CCN=COC + 2-ethylfuran (CCc1ccco1) → C#CCN=C(Cc1ccco1)OC + methane (C)	reverse of the exchange of groups with methane	-6.1	-3.2	2.3
C#CCN=C(Cc1occc1[N+](=O)[O-])OC + water (O) → C#CCN=C(Cc1ccco1)OC + nitric acid (O[N+](=O)[O-])	reverse of the nitration of the aromatic ring with nitric acid	29.0	27.0	-19.8
C#CCNC(Cc1ccco1)OC → C#CCN=C(Cc1ccco1)OC + hydrogen ([H][H])	reverse of the hydrogenation of the C=N bond	14.4	5.9	-4.3
propyne (C#CC) + CN=C(Cc1ccco1)OC → C#CCN=C(Cc1ccco1)OC + methane (C)	reverse of the exchange of groups with methane	-1.6	0.4	-0.3
C#CCN=C(Cc1ccc([N+](=O)[O-])o1)OC + water (O) → C#CCN=C(Cc1ccco1)OC + nitric acid (O[N+](=O)[O-])	reverse of the nitration of the aromatic ring with nitric acid	26.0	24.3	-17.8
C=CCN=C(Cc1ccco1)OC → C#CCN=C(Cc1ccco1)OC + hydrogen ([H][H])	reverse of the hydrogenation of the C#C bond to C=C	42.0	32.8	-24.1
C#CC(Cl)N=C(Cc1ccco1)OC + hydrogen chloride (Cl) → C#CCN=C(Cc1ccco1)OC + chlorine (ClCl)	reverse of the chlorination of a saturated carbon	27.6	26.8	-19.6
COCCN=C(CC(C)(Br)CBr)OC → C=C(C)CC(=NCCOC)OC + bromine (BrBr)	reverse of the addition of bromine to the C=C bond	26.9	14.1	-10.4
C=C(C)CC(=NC(Cl)COC)OC + hydrogen chloride (Cl) → C=C(C)CC(=NCCOC)OC + chlorine (ClCl)	reverse of the chlorination of a saturated carbon	30.8	30.2	-22.1
propene (C=CC) + CCC(=NCCOC)OC → C=C(C)CC(=NCCOC)OC + methane (C)	reverse of the exchange of groups with methane	-6.5	-4.2	3.1
COCCN=C(CC(C)(C)Cl)OC → C=C(C)CC(=NCCOC)OC + hydrogen chloride (Cl)	reverse of the addition of hydrogen chloride to the C=C bond	15.3	4.1	-3.0
COCCN=C(CC(C)(C)O)OC → C=C(C)CC(=NCCOC)OC + water (O)	reverse of the addition of water to the C=C bond	12.8	1.0	-0.7
COCCN=C(CC(C)CO)OC → C=C(C)CC(=NCCOC)OC + water (O)	reverse of the addition of water to the C=C bond	4.8	-5.9	4.4
COCCN=C(CC(C)CCl)OC → C=C(C)CC(=NCCOC)OC + hydrogen chloride (Cl)	reverse of the addition of hydrogen chloride to the C=C bond	11.8	1.1	-0.8
C=C(C)CC(=NCC)OC + dimethyl ether (COC) → C=C(C)CC(=NCCOC)OC + methane (C)	reverse of the exchange of groups with methane	-6.3	-4.6	3.4
COC(C)=NCC(C)CBr → C=C(C)CN=C(C)OC + hydrogen bromide (Br)	reverse of the addition of hydrogen bromide to the C=C bond	17.4	5.8	-4.3
COC(C)=NCC(C)CCl → C=C(C)CN=C(C)OC + hydrogen chloride (Cl)	reverse of the addition of hydrogen chloride to the C=C bond	14.7	3.5	-2.6
COC(C)=NCC(C)C → C=C(C)CN=C(C)OC + hydrogen ([H][H])	reverse of the hydrogenation of the C=C bond	29.0	20.3	-14.9
COC(C)=NCC1(C)CC=CCC1 → C=C(C)CN=C(C)OC + 1,3-butadiene (C=CC=C)	reverse of the Diels-Alder reaction with 1,3-butadiene	39.8	24.1	-17.7
C=CCN=C(C)OC + ethane (CC) → C=C(C)CN=C(C)OC + methane (C)	reverse of the exchange of groups with methane	-6.4	-5.7	4.2
C=C(C)CNC(C)OC → C=C(C)CN=C(C)OC + hydrogen ([H][H])	reverse of the hydrogenation of the C=N bond	12.5	4.0	-2.9
C=C(C)CN=C(C)OCCl + hydrogen chloride (Cl) → C=C(C)CN=C(C)OC + chlorine (ClCl)	reverse of the chlorination of a saturated carbon	29.7	29.1	-21.4
COC(C)=NCC(C)(C)O → C=C(C)CN=C(C)OC + water (O)	reverse of the addition of water to the C=C bond	16.2	4.5	-3.3
C=C(C)C(Cl)N=C(CF)OC + hydrogen chloride (Cl) → C=C(C)CN=C(CF)OC + chlorine (ClCl)	reverse of the chlorination of a saturated carbon	31.0	29.9	-21.9
COC(CF)=NCC(C)(C)O → C=C(C)CN=C(CF)OC + water (O)	reverse of the addition of water to the C=C bond	15.8	3.8	-2.8
COC(CF)=NCC1(C)CC=CCC1 → C=C(C)CN=C(CF)OC + 1,3-butadiene (C=CC=C)	reverse of the Diels-Alder reaction with 1,3-butadiene	40.1	24.3	-17.8
C=C(C)CN=C(C)OC + fluoromethane (CF) → C=C(C)CN=C(CF)OC + methane (C)	reverse of the exchange of groups with methane	-0.2	1.3	-0.9
C=C(C)CNC(CF)OC → C=C(C)CN=C(CF)OC + hydrogen ([H][H])	reverse of the hydrogenation of the C=N bond	14.9	6.6	-4.8
C=C(C)CN=COC + CCF → C=C(C)CN=C(CF)OC + methane (C)	reverse of the exchange of groups with methane	-1.1	1.2	-0.9
COC(CF)=NCC(C)(C)Cl → C=C(C)CN=C(CF)OC + hydrogen chloride (Cl)	reverse of the addition of hydrogen chloride to the C=C bond	19.4	7.9	-5.8
COC(CF)=NCC(C)(Br)CBr → C=C(C)CN=C(CF)OC + bromine (BrBr)	reverse of the addition of bromine to the C=C bond	31.7	19.1	-14.0
COC(CC(C)Br)=NCF → C=CCC(=NCF)OC + hydrogen bromide (Br)	reverse of the addition of hydrogen bromide to the C=C bond	20.5	9.3	-6.8
COC(CCCBr)=NCF → C=CCC(=NCF)OC + hydrogen bromide (Br)	reverse of the addition of hydrogen bromide to the C=C bond	18.6	7.1	-5.2
COC(CC(Br)CBr)=NCF → C=CCC(=NCF)OC + bromine (BrBr)	reverse of the addition of bromine to the C=C bond	29.2	17.1	-12.5
C=CC(Cl)C(=NCF)OC + hydrogen chloride (Cl) → C=CCC(=NCF)OC + chlorine (ClCl)	reverse of the chlorination of a saturated carbon	26.3	25.6	-18.8
COC(CCCCl)=NCF → C=CCC(=NCF)OC + hydrogen chloride (Cl)	reverse of the addition of hydrogen chloride to the C=C bond	16.4	5.1	-3.7
COC(CCCO)=NCF → C=CCC(=NCF)OC + water (O)	reverse of the addition of water to the C=C bond	11.3	-0.8	0.6
C=CCC(=NCF)OCCl + hydrogen chloride (Cl) → C=CCC(=NCF)OC + chlorine (ClCl)	reverse of the chlorination of a saturated carbon	28.8	28.2	-20.7
COC(CC(C)Cl)=NCF → C=CCC(=NCF)OC + hydrogen chloride (Cl)	reverse of the addition of hydrogen chloride to the C=C bond	18.5	7.5	-5.5
CN=C(CCC1CC=CCC1)OC → C=CCCC(=NC)OC + 1,3-butadiene (C=CC=C)	reverse of the Diels-Alder reaction with 1,3-butadiene	40.0	24.4	-17.9
CN=C(CCC(C)O)OC → C=CCCC(=NC)OC + water (O)	reverse of the addition of water to the C=C bond	12.3	1.2	-0.9
1-butene (C=CCC) + CN=C(C)OC → C=CCCC(=NC)OC + methane (C)	reverse of the exchange of groups with methane	-2.2	0.5	-0.4
CN=C(CCC(C)Cl)OC → C=CCCC(=NC)OC + hydrogen chloride (Cl)	reverse of the addition of hydrogen chloride to the C=C bond	19.0	7.9	-5.8
CN=C(CCCCCl)OC → C=CCCC(=NC)OC + hydrogen chloride (Cl)	reverse of the addition of hydrogen chloride to the C=C bond	15.0	3.8	-2.8
C=CCCC(=NC)OCCl + hydrogen chloride (Cl) → C=CCCC(=NC)OC + chlorine (ClCl)	reverse of the chlorination of a saturated carbon	29.6	29.4	-21.6
CN=C(CCC(Br)CBr)OC → C=CCCC(=NC)OC + bromine (BrBr)	reverse of the addition of bromine to the C=C bond	29.9	18.0	-13.2
CN=C(CCCCO)OC → C=CCCC(=NC)OC + water (O)	reverse of the addition of water to the C=C bond	8.2	-3.1	2.3
C=CCCC(=NCC(O)C#N)OC → C=CCCC(=NCC=O)OC + hydrogen cyanide (C#N)	reverse of the addition of hydrogen cyanide to the carbonyl group	16.6	5.0	-3.7
COC(CCCCO)=NCC=O → C=CCCC(=NCC=O)OC + water (O)	reverse of the addition of water to the C=C bond	9.5	-3.0	2.2
C=CCCC(NCC=O)OC → C=CCCC(=NCC=O)OC + hydrogen ([H][H])	reverse of the hydrogenation of the C=N bond	13.5	5.0	-3.6
C=CCCC(=NCC(=O)O)OC + water (O) → C=CCCC(=NCC=O)OC + hydrogen peroxide (OO)	reverse of the oxidation of the C(=O)-H group with hydrogen peroxide	89.9	88.3	-64.7
CCCCC(=NCC=O)OC → C=CCCC(=NCC=O)OC + hydrogen ([H][H])	reverse of the hydrogenation of the C=C bond	30.3	21.7	-15.9
C=CCCC(=NCC=NC)OC + water (O) → C=CCCC(=NCC=O)OC + methylamine (CN)	reverse of the imine formation with methylamine	4.7	3.4	-2.5
COC(CCCCCl)=NCC=O → C=CCCC(=NCC=O)OC + hydrogen chloride (Cl)	reverse of the addition of hydrogen chloride to the C=C bond	15.3	3.9	-2.9
C=CCCC(=NCC(O)O)OC → C=CCCC(=NCC=O)OC + water (O)	reverse of the hydration of the carbonyl group	9.9	-1.5	1.1
C=CCCC(=NCCC(C)(O)O)OC → C=CCCC(=NCCC(C)=O)OC + water (O)	reverse of the hydration of the carbonyl group	8.3	-4.3	3.2
C=CCCC(NCCC(C)=O)OC → C=CCCC(=NCCC(C)=O)OC + hydrogen ([H][H])	reverse of the hydrogenation of the C=N bond	13.8	5.6	-4.1
1-butene (C=CCC) + COC(C)=NCCC(C)=O → C=CCCC(=NCCC(C)=O)OC + methane (C)	reverse of the exchange of groups with methane	-1.3	1.7	-1.2
COC(CCCCCl)=NCCC(C)=O → C=CCCC(=NCCC(C)=O)OC + hydrogen chloride (Cl)	reverse of the addition of hydrogen chloride to the C=C bond	14.2	3.8	-2.8
C=CCCC(=NC(Cl)CC(C)=O)OC + hydrogen chloride (Cl) → C=CCCC(=NCCC(C)=O)OC + chlorine (ClCl)	reverse of the chlorination of a saturated carbon	32.2	32.0	-23.4
C=CCCC(=NC)OC + 2-butanone (CCC(C)=O) → C=CCCC(=NCCC(C)=O)OC + methane (C)	reverse of the exchange of groups with methane	-5.1	-0.9	0.7
C=CCCC(=NCCC(C)O)OC → C=CCCC(=NCCC(C)=O)OC + hydrogen ([H][H])	reverse of the hydrogenation of the C=O bond	15.2	5.5	-4.0
COC(CCC(C)O)=NCCC(C)=O → C=CCCC(=NCCC(C)=O)OC + water (O)	reverse of the addition of water to the C=C bond	13.4	1.0	-0.7
COC(CB(O)O)=NCCCCCl → C=CCCN=C(CB(O)O)OC + hydrogen chloride (Cl)	reverse of the addition of hydrogen chloride to the C=C bond	14.4	3.0	-2.2
C=CCC(Cl)N=C(CB(O)O)OC + hydrogen chloride (Cl) → C=CCCN=C(CB(O)O)OC + chlorine (ClCl)	reverse of the chlorination of a saturated carbon	32.3	31.1	-22.8
COC(CB(O)O)=NCCC(Br)CBr → C=CCCN=C(CB(O)O)OC + bromine (BrBr)	reverse of the addition of bromine to the C=C bond	29.9	17.1	-12.6
COC(CB(O)O)=NCCC1CC=CCC1 → C=CCCN=C(CB(O)O)OC + 1,3-butadiene (C=CC=C)	reverse of the Diels-Alder reaction with 1,3-butadiene	39.5	23.7	-17.4
C=CC(Cl)CN=C(CB(O)O)OC + hydrogen chloride (Cl) → C=CCCN=C(CB(O)O)OC + chlorine (ClCl)	reverse of the chlorination of a saturated carbon	29.3	28.3	-20.8
COC(CB(O)O)=NCCC(C)Br → C=CCCN=C(CB(O)O)OC + hydrogen bromide (Br)	reverse of the addition of hydrogen bromide to the C=C bond	20.7	8.9	-6.5
COC(CB(O)O)=NCCCCO → C=CCCN=C(CB(O)O)OC + water (O)	reverse of the addition of water to the C=C bond	11.0	-1.8	1.3
COC(CB(O)O)=NCCCCBr → C=CCCN=C(CB(O)O)OC + hydrogen bromide (Br)	reverse of the addition of hydrogen bromide to the C=C bond	17.1	5.0	-3.7
CCCCN=C(CC(F)F)OC → C=CCCN=C(CC(F)F)OC + hydrogen ([H][H])	reverse of the hydrogenation of the C=C bond	29.5	21.2	-15.5
COC(CC(F)F)=NCCC1CC=CCC1 → C=CCCN=C(CC(F)F)OC + 1,3-butadiene (C=CC=C)	reverse of the Diels-Alder reaction with 1,3-butadiene	37.9	22.7	-16.6
COC(CC(F)F)=NCCCCBr → C=CCCN=C(CC(F)F)OC + hydrogen bromide (Br)	reverse of the addition of hydrogen bromide to the C=C bond	15.9	4.5	-3.3
COC(CC(F)F)=NCCC(C)Br → C=CCCN=C(CC(F)F)OC + hydrogen bromide (Br)	reverse of the addition of hydrogen bromide to the C=C bond	20.2	8.4	-6.2
COC(CC(F)F)=NCCCCO → C=CCCN=C(CC(F)F)OC + water (O)	reverse of the addition of water to the C=C bond	7.7	-3.3	2.4
COC(CC(F)F)=NCCCCCl → C=CCCN=C(CC(F)F)OC + hydrogen chloride (Cl)	reverse of the addition of hydrogen chloride to the C=C bond	14.5	3.6	-2.7
COC(CC(F)F)=NCCC(C)O → C=CCCN=C(CC(F)F)OC + water (O)	reverse of the addition of water to the C=C bond	13.0	1.3	-0.9
COC(CC(F)F)=NCCC(C)Cl → C=CCCN=C(CC(F)F)OC + hydrogen chloride (Cl)	reverse of the addition of hydrogen chloride to the C=C bond	17.1	6.1	-4.4
COC(CC1CC1)=NCCCCCl → C=CCCN=C(CC1CC1)OC + hydrogen chloride (Cl)	reverse of the addition of hydrogen chloride to the C=C bond	14.9	3.5	-2.6
COC(CC1CC1)=NCCCCO → C=CCCN=C(CC1CC1)OC + water (O)	reverse of the addition of water to the C=C bond	11.5	-0.8	0.6
COC(CC1CC1)=NCCC(Br)CBr → C=CCCN=C(CC1CC1)OC + bromine (BrBr)	reverse of the addition of bromine to the C=C bond	31.7	19.2	-14.1
COC(CC1CC1)=NCCC(C)Br → C=CCCN=C(CC1CC1)OC + hydrogen bromide (Br)	reverse of the addition of hydrogen bromide to the C=C bond	18.1	6.8	-5.0
C=CCCN=C(CC1CC1)OCCl + hydrogen chloride (Cl) → C=CCCN=C(CC1CC1)OC + chlorine (ClCl)	reverse of the chlorination of a saturated carbon	29.2	28.8	-21.1
C=CCCN=COC + ethylcyclopropane (CCC1CC1) → C=CCCN=C(CC1CC1)OC + methane (C)	reverse of the exchange of groups with methane	-6.4	-3.7	2.7
COC(CC1CC1)=NCCCCBr → C=CCCN=C(CC1CC1)OC + hydrogen bromide (Br)	reverse of the addition of hydrogen bromide to the C=C bond	17.5	5.8	-4.3
COC(CC1CC1)=NCCC(C)O → C=CCCN=C(CC1CC1)OC + water (O)	reverse of the addition of water to the C=C bond	15.3	3.3	-2.4
COC(CC=O)=NCCCCO → C=CCCN=C(CC=O)OC + water (O)	reverse of the addition of water to the C=C bond	10.0	-2.1	1.6
ethylene (C=C) + CCCN=C(CC=O)OC → C=CCCN=C(CC=O)OC + methane (C)	reverse of the exchange of groups with methane	-5.3	-4.0	2.9
C=CCCN=C(CC=NC)OC + water (O) → C=CCCN=C(CC=O)OC + methylamine (CN)	reverse of the imine formation with methylamine	5.4	4.1	-3.0
C=CCCN=C(CC(O)C#N)OC → C=CCCN=C(CC=O)OC + hydrogen cyanide (C#N)	reverse of the addition of hydrogen cyanide to the carbonyl group	15.1	2.6	-1.9
CCCCN=C(CC=O)OC → C=CCCN=C(CC=O)OC + hydrogen ([H][H])	reverse of the hydrogenation of the C=C bond	29.9	21.6	-15.8
COC(CC=O)=NCCC(C)Br → C=CCCN=C(CC=O)OC + hydrogen bromide (Br)	reverse of the addition of hydrogen bromide to the C=C bond	21.9	10.3	-7.6
C=CCCN=C(CC(O)OC)OC → C=CCCN=C(CC=O)OC + methanol (CO)	reverse of the addition of methanol to the carbonyl group	12.9	-0.1	0.1
C=CCCN=C(CC=NO)OC + water (O) → C=CCCN=C(CC=O)OC + hydroxylamine (NO)	reverse of the oxime formation	13.4	11.7	-8.6